Distorted molecules, calculated positions (Å) and forces (eV/Å, ±0.009). Atoms in the order of the SMILES, hydrogens last

CN(/C=C/S)CCl

Energy above the relaxed shape: 5.30 eV

atom x y z Fx Fy Fz
C1 -1.40 0.77 0.47 -0.48 -17.49 -2.27
N2 -0.43 0.08 -0.38 -3.69 -1.08 -6.27
C3 0.90 0.01 -0.33 -5.47 3.51 5.51
C4 1.49 0.36 0.76 1.90 2.94 5.56
S5 3.20 0.20 1.02 -0.48 -4.87 -0.05
C6 -1.11 -1.04 -1.41 2.17 5.46 4.34
Cl7 -1.39 -2.31 -0.47 -1.37 -4.44 2.52
H8 -1.33 -0.08 1.36 -0.98 2.28 -0.89
H9 -2.37 0.70 0.17 -2.58 0.19 -1.55
H10 -1.11 1.49 0.83 5.33 13.69 5.96
H11 1.42 -0.49 -0.90 4.41 -4.64 -6.67
H12 1.00 0.76 1.72 0.20 -0.58 -1.88
H13 3.66 1.33 1.01 1.12 4.23 -0.16
H14 -1.92 -0.55 -1.74 -2.97 1.33 -1.18
H15 -0.49 -1.27 -2.15 2.88 -0.52 -2.97

CC#CC[C@H](Cl)C1CCC1

Energy above the relaxed shape: 0.26 eV

atom x y z Fx Fy Fz
C1 -0.52 3.96 0.50 3.68 2.30 0.26
C2 -0.22 2.65 0.99 -0.34 -1.06 0.23
C3 -0.04 1.53 1.39 0.04 -0.08 0.04
C4 0.15 0.16 1.87 0.05 0.02 0.00
C5 -0.64 -0.83 1.01 0.00 -0.01 0.01
Cl6 -0.51 -2.45 1.79 0.00 0.01 0.00
C7 -0.15 -0.88 -0.42 0.00 0.00 -0.01
C8 1.27 -1.38 -0.74 0.00 0.01 -0.01
C9 0.70 -1.98 -2.05 0.01 -0.04 0.02
C10 -0.71 -1.92 -1.41 -0.02 0.00 -0.02
H11 0.49 4.59 0.58 -1.97 -1.19 -0.15
H12 -1.19 4.52 1.10 -0.92 0.22 0.47
H13 -0.75 4.01 -0.53 -0.55 -0.20 -0.85
H14 1.21 -0.11 1.83 0.00 -0.02 0.01
H15 -0.18 0.07 2.90 0.00 0.01 0.00
H16 -1.70 -0.59 1.04 0.00 0.00 0.00
H17 -0.28 0.13 -0.82 0.00 0.00 0.00
H18 2.06 -0.65 -0.82 0.00 0.01 0.00
H19 1.57 -2.17 -0.05 0.00 -0.01 0.01
H20 1.07 -2.96 -2.35 -0.01 0.02 0.00
H21 0.79 -1.29 -2.88 0.00 0.01 -0.01
H22 -0.96 -2.85 -0.90 0.01 0.00 0.00
H23 -1.54 -1.62 -2.04 0.00 0.00 0.01

CC/C=N\C(=O)CCC

Energy above the relaxed shape: 1.23 eV

atom x y z Fx Fy Fz
C1 -2.78 0.05 -1.31 0.16 -0.05 -0.08
C2 -2.08 -0.15 0.01 0.86 -0.90 1.06
C3 -1.60 -1.58 0.13 6.57 1.93 -1.81
N4 -0.32 -1.97 -0.11 -3.31 2.23 1.08
C5 0.62 -0.89 -0.38 0.99 -2.42 0.93
O6 0.71 -0.42 -1.46 -0.38 1.15 -1.57
C7 1.73 -0.76 0.66 -3.27 3.47 2.59
C8 2.65 0.47 0.49 -3.93 1.16 0.06
C9 1.78 1.83 0.58 0.65 -2.41 1.48
H10 -3.61 -0.67 -1.40 0.48 0.09 -0.35
H11 -3.20 1.03 -1.34 -0.33 0.67 -0.10
H12 -2.02 -0.01 -2.09 -0.46 -0.33 -0.13
H13 -1.25 0.56 0.21 -0.56 -0.42 -0.38
H14 -2.77 -0.06 0.84 -0.58 0.47 0.38
H15 -2.25 -2.32 0.31 -2.35 -2.51 0.61
H16 2.26 -1.62 0.71 1.39 -2.71 0.07
H17 1.12 -0.66 1.68 1.41 -0.29 -1.73
H18 3.46 0.49 1.15 1.07 -0.08 1.34
H19 3.01 0.43 -0.47 1.12 -0.12 -2.43
H20 2.44 2.65 0.39 0.36 0.73 0.28
H21 1.02 1.86 -0.19 -0.23 -0.22 0.05
H22 1.34 1.82 1.62 0.35 0.54 -1.32

C=C/C=C(\C(=O)[SiH3])C(F)F

Energy above the relaxed shape: 0.62 eV

atom x y z Fx Fy Fz
C1 2.03 -0.71 -2.78 0.00 0.01 0.00
C2 1.47 -0.11 -1.72 -0.08 0.09 -0.09
C3 0.33 -0.71 -1.06 -0.15 -0.14 0.04
C4 -0.35 -0.23 0.01 -0.27 -0.69 1.41
C5 -0.03 1.03 0.74 0.04 -0.05 -0.06
O6 0.70 1.89 0.26 0.01 0.08 -0.01
Si7 -0.71 1.47 2.48 0.00 0.06 -0.05
C8 -1.46 -1.08 0.69 -1.88 4.09 -9.26
F9 -2.57 -0.20 0.74 0.90 -0.88 0.85
F10 -1.88 -2.02 -0.26 0.50 0.19 1.55
H11 1.63 -1.64 -3.17 -0.01 0.00 0.00
H12 2.88 -0.28 -3.29 0.00 -0.01 0.02
H13 1.86 0.83 -1.34 0.00 0.00 0.00
H14 0.00 -1.65 -1.47 0.05 -0.03 0.06
H15 -1.82 2.42 2.29 0.00 -0.01 0.02
H16 0.41 2.10 3.20 0.00 -0.01 0.01
H17 -1.19 0.29 3.23 0.00 -0.02 0.01
H18 -1.28 -1.47 1.55 0.88 -2.66 5.51

C=Cc1ccc(C=O)cc1

Energy above the relaxed shape: 9.33 eV

atom x y z Fx Fy Fz
C1 -2.97 -1.56 0.72 7.09 -5.97 -8.47
C2 -1.67 -1.67 -0.12 -6.67 -0.64 2.15
C3 -0.66 -0.66 0.01 0.22 -9.92 -9.42
C4 0.33 -0.98 -1.02 0.83 14.57 10.96
C5 1.38 0.11 -0.91 2.12 -6.55 -5.81
C6 1.51 1.27 -0.27 -6.75 -3.13 4.89
C7 2.65 2.07 -0.09 -7.81 3.81 7.28
O8 3.47 1.96 -0.79 11.60 -1.43 -8.82
C9 0.37 1.10 0.70 8.63 10.83 1.66
C10 -0.70 0.44 0.62 -2.20 3.18 4.60
H11 -3.60 -2.36 0.49 -1.46 -0.41 0.40
H12 -3.01 -0.80 1.29 -0.89 5.22 4.58
H13 -1.60 -2.38 -1.08 -0.27 1.29 2.72
H14 0.35 -1.70 -1.58 0.53 -8.29 -6.31
H15 2.23 -0.33 -1.51 -0.30 1.36 0.18
H16 2.68 2.98 0.60 -0.82 -1.01 0.40
H17 0.68 2.20 1.77 -1.43 -2.91 -2.63
H18 -1.30 0.68 1.41 -2.40 0.00 1.64

COc1ccc(/C=N/C(=O)CC=O)cc1

Energy above the relaxed shape: 0.63 eV

atom x y z Fx Fy Fz
C1 -3.62 2.49 -2.59 -0.76 -2.02 -0.91
O2 -2.98 1.19 -2.68 -0.39 0.91 -0.41
C3 -1.93 0.97 -1.85 -0.87 -0.60 -0.51
C4 -1.52 1.85 -0.89 1.40 1.35 1.21
C5 -0.39 1.51 -0.10 -0.74 -0.56 -0.36
C6 0.22 0.25 -0.21 0.12 1.54 0.55
C7 1.36 -0.04 0.65 -0.63 -0.78 -0.71
N8 1.96 -1.16 0.58 -0.05 -0.62 -0.06
C9 3.08 -1.32 1.43 -6.41 -4.55 -0.02
O10 3.94 -0.58 1.43 6.48 4.85 0.31
C11 2.98 -2.56 2.31 -0.28 -0.88 -0.35
C12 1.95 -2.41 3.43 0.75 0.89 0.24
O13 1.40 -1.37 3.70 0.11 -0.76 -0.26
C14 -0.26 -0.62 -1.16 -0.17 -1.28 -0.84
C15 -1.33 -0.29 -1.98 1.48 1.39 1.95
H16 -2.96 3.29 -2.79 0.81 0.75 -0.15
H17 -4.07 2.57 -1.63 -0.32 0.36 0.90
H18 -4.43 2.47 -3.34 0.58 -0.05 0.35
H19 -1.96 2.85 -0.76 0.16 -0.74 -0.13
H20 -0.02 2.21 0.62 0.06 0.26 0.21
H21 1.65 0.69 1.37 0.25 0.70 0.54
H22 2.65 -3.46 1.71 0.54 0.84 0.47
H23 3.98 -2.76 2.75 -0.60 -0.08 -0.09
H24 1.84 -3.31 4.08 -0.22 0.10 -0.21
H25 0.24 -1.60 -1.26 -0.38 0.52 0.02
H26 -1.66 -0.94 -2.69 -0.89 -1.55 -1.75

O=C1[C@H](CCO)CC[C@H]1c1ccc(F)cc1

Energy above the relaxed shape: 8.23 eV

atom x y z Fx Fy Fz
O1 1.45 -0.74 -0.78 14.52 -9.19 -1.09
C2 0.54 -0.16 -0.83 -11.77 7.23 4.13
C3 -0.19 0.35 -1.93 -3.73 0.72 -2.75
C4 0.62 0.77 -3.04 -1.20 8.91 -0.37
C5 1.36 2.29 -2.71 0.06 -3.45 1.59
O6 2.04 2.17 -1.38 0.37 -0.80 -1.73
C7 -1.22 1.37 -1.40 -0.50 -1.44 1.58
C8 -1.63 0.76 -0.03 1.99 -4.15 -0.86
C9 -0.13 0.18 0.49 -3.74 1.24 0.51
C10 -0.15 -0.85 1.69 -2.04 4.62 -6.37
C11 -1.38 -1.10 2.01 2.83 -7.58 7.76
C12 -1.34 -2.38 3.26 4.32 8.30 -7.55
C13 -0.03 -2.58 3.53 -3.44 -0.54 0.08
F14 -0.06 -3.49 4.39 2.10 -5.13 5.30
C15 1.21 -2.19 3.06 -5.89 1.38 -1.24
C16 1.02 -1.33 2.08 7.08 1.17 -1.38
H17 -0.79 -0.42 -2.44 -0.12 -0.54 0.94
H18 1.36 0.18 -3.25 4.53 -3.86 -1.27
H19 0.19 1.16 -3.98 -0.87 -1.07 0.19
H20 2.01 2.47 -3.55 0.69 0.14 -0.03
H21 0.64 3.12 -2.68 0.03 -0.30 0.43
H22 2.64 1.36 -1.40 -1.41 1.81 -0.27
H23 -2.11 1.43 -2.00 0.09 0.43 -0.51
H24 -0.76 2.30 -1.18 0.22 0.89 -0.24
H25 -2.07 1.40 0.70 -0.52 0.56 0.44
H26 -2.23 -0.23 -0.18 0.47 2.04 0.12
H27 0.14 1.11 0.93 1.51 0.92 0.04
H28 -2.31 -0.94 1.83 -4.93 1.88 -1.93
H29 -2.27 -2.62 3.47 -3.50 -1.99 1.91
H30 2.04 -2.52 3.45 4.68 -1.90 1.98
H31 1.98 -0.96 1.57 -1.82 -0.31 0.59

[N-]=[N+]=NC(=O)CC(F)F

Energy above the relaxed shape: 0.15 eV

atom x y z Fx Fy Fz
N1 2.24 -3.13 -0.79 -0.73 0.55 0.32
N2 1.49 -2.46 -0.29 0.71 -0.47 -0.14
N3 0.66 -1.78 0.38 0.04 0.27 -0.31
C4 0.55 -0.45 -0.14 1.06 -0.53 -1.14
O5 1.16 -0.05 -1.11 -0.33 -0.34 0.62
C6 -0.37 0.38 0.65 -1.92 0.11 1.08
C7 -1.01 1.49 -0.19 2.57 0.05 0.16
F8 -1.67 2.31 0.61 -0.86 0.84 0.95
F9 -1.86 0.98 -1.06 -1.02 -0.71 -1.01
H10 -1.18 -0.27 1.11 0.83 0.75 -0.57
H11 0.16 0.84 1.49 0.05 -0.05 -0.20
H12 -0.24 2.08 -0.73 -0.41 -0.46 0.24